Computed positions (Å) and forces (kcal/mol/Å, ±0.2), distorted molecules. Atoms in the order of the SMILES, hydrogens last

Fc1ccc(CO/C=C/[C@@H]2CO2)cc1

Energy above the relaxed shape: 17.2 kcal/mol

25
positions, forces
F 3.208 1.623 2.642 177.0 156.4 86.9
C 2.377 0.890 2.235 -150.4 -132.6 -73.7
C 1.085 1.014 2.713 -15.3 -10.7 -4.9
C 0.112 0.147 2.233 -0.6 1.4 1.2
C 0.430 -0.820 1.282 -0.4 -0.6 -0.2
C -0.619 -1.787 0.797 1.1 -0.3 0.5
O -1.906 -1.202 0.665 -1.1 0.9 -1.2
C -2.092 -0.376 -0.391 0.4 -0.3 0.5
C -1.205 -0.006 -1.320 -0.2 -0.3 0.1
C -1.616 0.870 -2.427 0.7 -0.3 -0.1
C -0.882 0.901 -3.693 -0.6 0.1 0.4
O -0.733 1.959 -2.745 0.2 0.2 -0.1
C 1.738 -0.911 0.817 1.2 -0.5 -0.9
C 2.728 -0.058 1.293 -12.1 -13.2 -8.0
H 0.856 1.774 3.446 0.6 0.4 0.0
H -0.906 0.229 2.588 -0.2 -0.4 -0.3
H -0.760 -2.588 1.520 -0.4 -0.2 0.0
H -0.315 -2.232 -0.154 0.0 -0.2 -0.3
H -3.114 -0.024 -0.421 -0.2 0.0 0.1
H -0.167 -0.307 -1.287 -0.1 0.0 0.1
H -2.666 1.143 -2.448 -0.3 0.0 -0.1
H -1.396 1.169 -4.607 0.1 0.1 0.0
H -0.011 0.266 -3.807 0.2 -0.1 0.0
H 1.992 -1.654 0.070 -0.4 -0.2 -0.2
H 3.746 -0.114 0.941 1.0 0.5 0.1

Cc1ccc([C@@H]2CCC=C2CCO)cc1

Energy above the relaxed shape: 49.1 kcal/mol

33
positions, forces
C -0.106 0.740 -4.711 -0.1 -0.2 -0.3
C -0.266 0.407 -3.255 0.0 -0.3 0.6
C -0.449 1.413 -2.304 0.0 0.0 0.4
C -0.564 1.112 -0.954 0.0 -0.1 -1.5
C -0.500 -0.209 -0.507 1.0 0.6 -0.6
C -0.621 -0.533 0.959 53.0 21.3 -10.2
C -1.788 0.046 1.601 -169.1 -171.6 -40.6
C -1.723 0.182 3.032 31.1 39.1 41.9
C -0.283 0.614 2.990 20.5 9.6 27.1
C 0.329 0.244 1.858 33.9 -0.9 0.0
C 1.775 0.408 1.524 2.3 2.0 3.7
C 2.489 -0.940 1.539 -0.8 0.1 -0.1
O 2.434 -1.557 2.813 -0.4 0.3 -0.2
C -0.318 -1.213 -1.453 0.3 0.1 0.6
C -0.206 -0.911 -2.807 0.0 0.6 0.5
H -0.438 -0.084 -5.341 0.0 0.1 0.1
H 0.939 0.939 -4.950 0.1 0.0 0.0
H -0.678 1.626 -4.977 -0.2 0.0 0.1
H -0.503 2.445 -2.628 0.1 -0.2 0.1
H -0.700 1.911 -0.236 0.0 0.5 0.1
H -0.413 -1.603 1.079 -11.3 1.6 5.2
H -2.408 0.664 1.041 -6.3 43.6 -18.2
H -2.709 -1.019 1.460 42.3 58.3 3.1
H -1.845 -0.674 3.702 -2.3 -4.7 -12.4
H -2.393 0.963 3.393 1.3 0.7 2.0
H 0.209 1.131 3.804 3.6 0.1 -0.9
H 2.252 1.074 2.244 0.8 0.1 -0.4
H 1.884 0.845 0.529 -0.4 0.0 -0.3
H 3.544 -0.808 1.307 0.0 0.0 -0.1
H 2.057 -1.594 0.773 0.1 0.0 0.3
H 1.547 -1.420 3.158 0.5 -0.3 0.1
H -0.266 -2.245 -1.129 -0.3 -0.3 0.1
H -0.070 -1.710 -3.524 0.0 -0.2 -0.1

N#Cc1ccc(N2C=CNC=C2)cc1

Energy above the relaxed shape: 53.5 kcal/mol

23
positions, forces
N -3.129 4.385 2.102 28.1 -34.9 -30.1
C -2.512 3.518 1.586 -50.0 54.9 48.9
C -1.780 2.388 1.206 88.4 89.1 21.7
C -0.379 2.459 1.279 38.3 -43.5 2.5
C 0.395 1.330 0.825 5.2 72.0 33.5
C -0.202 0.248 0.261 -58.4 -84.6 -19.6
N 0.554 -0.877 -0.162 -2.5 15.4 2.6
C 1.976 -0.907 -0.096 45.8 -4.9 -3.2
C 2.739 -1.610 -1.028 -240.6 41.0 33.1
N 2.006 -2.304 -2.002 -61.2 25.9 24.5
C 0.561 -2.697 -1.700 120.0 42.3 2.4
C -0.040 -2.021 -0.746 46.9 37.4 -14.5
C -1.708 0.164 0.216 117.5 95.7 18.0
C -2.303 1.385 0.567 -116.6 -148.3 -42.2
H 0.204 3.252 1.771 -17.9 -4.8 -7.9
H 1.479 1.408 0.994 -15.5 -4.4 -9.2
H 2.452 -0.405 0.788 -12.6 -15.1 -25.9
H 3.673 -1.711 -0.958 166.5 -17.9 8.9
H 2.553 -2.925 -2.495 17.0 -38.7 -29.7
H 0.318 -3.602 -2.120 -22.4 -38.7 -18.2
H -0.950 -2.330 -0.462 -71.8 -16.2 29.6
H -2.187 -0.537 -0.350 -28.2 -40.5 -23.3
H -3.421 1.268 0.503 23.9 18.7 -1.7

C=CC/C=C\C=C/F

Energy above the relaxed shape: 89.5 kcal/mol

17
positions, forces
C -0.420 -0.619 -2.490 -122.9 85.5 -56.8
C -1.341 0.186 -1.780 22.6 21.5 -111.8
C -1.433 0.394 -0.304 79.1 80.2 -14.7
C -0.903 -0.652 0.507 96.4 -109.6 40.3
C 0.272 -0.712 1.258 -25.8 129.8 -65.9
C 1.180 0.647 1.366 -135.8 -101.1 -42.2
C 2.228 0.471 2.046 172.6 114.0 70.8
F 2.874 -0.539 2.761 -47.5 27.3 -36.1
H -0.591 -0.677 -3.682 17.9 4.7 71.0
H 0.020 -1.379 -2.014 51.7 -60.7 36.7
H -1.965 0.941 -2.613 36.1 -46.7 70.8
H -1.028 1.479 0.040 -8.1 -53.3 -24.4
H -2.359 0.512 0.007 -115.0 12.4 17.8
H -1.210 -1.718 0.275 -10.2 31.9 5.2
H 0.841 -1.551 1.500 1.0 -34.7 17.0
H 0.886 1.583 0.853 11.7 -19.4 16.1
H 2.863 1.571 2.110 -24.0 -81.7 6.0